Computed vibrations (gas phase, harmonic)

**CC(=O)N[C@@H](C=O)CC#N, C6H8N2O2**

Harmonic vibrations (cm^-1): 28, 64, 83, 89, 135, 146, 182, 257, 327, 369, 387, 452, 517, 521, 650, 654, 689, 840, 884, 957, 990, 1014, 1062, 1071, 1083, 1199, 1208, 1262, 1307, 1344, 1384, 1411, 1418, 1481, 1484, 1493, 1540, 1741, 1778, 2297, 2997, 3032, 3062, 3072, 3131, 3148, 3152, 3609
Zero-point energy: 365 kJ/mol
Entropy at 298.15 K (vibrations below 60 cm^-1 counted as 60): 436.3 J/(mol K)
Rotational constants (GHz): 1.981, 0.861, 0.631

**CP(C)[C@@H](N)C(=O)NCc1ccncc1, C10H16N3OP**

Harmonic vibrations (cm^-1): 24, 34, 42, 71, 92, 150, 175, 185, 199, 217, 225, 251, 254, 286, 323, 337, 347, 382, 384, 502, 519, 582, 615, 640, 678, 690, 702, 734, 760, 781, 809, 831, 852, 868, 880, 891, 924, 932, 975, 982, 1004, 1009, 1018, 1091, 1093, 1106, 1109, 1149, 1237, 1242, 1247, 1268, 1293, 1310, 1318, 1327, 1333, 1373, 1391, 1446, 1462, 1466, 1478, 1480, 1481, 1530, 1550, 1613, 1647, 1653, 1721, 3024, 3029, 3035, 3070, 3119, 3124, 3126, 3128, 3135, 3166, 3174, 3184, 3205, 3496, 3582, 3596
Zero-point energy: 674 kJ/mol
Entropy at 298.15 K (vibrations below 60 cm^-1 counted as 60): 529.3 J/(mol K)
Rotational constants (GHz): 0.868, 0.357, 0.320

**C(C[C@@H]1CCN1)CN1CC[C@H]2CC[C@@H]2CC1, C14H26N2**

Harmonic vibrations (cm^-1): 19, 30, 45, 76, 113, 131, 152, 164, 193, 234, 272, 303, 311, 324, 365, 388, 422, 455, 474, 499, 532, 555, 626, 667, 738, 752, 772, 797, 808, 824, 865, 886, 907, 928, 933, 942, 952, 960, 966, 978, 997, 1024, 1032, 1038, 1062, 1072, 1091, 1100, 1122, 1127, 1134, 1137, 1146, 1155, 1172, 1192, 1215, 1216, 1224, 1238, 1244, 1250, 1260, 1262, 1267, 1278, 1291, 1296, 1306, 1321, 1325, 1337, 1348, 1352, 1371, 1376, 1387, 1389, 1393, 1401, 1415, 1419, 1432, 1480, 1482, 1487, 1490, 1490, 1494, 1498, 1507, 1509, 1517, 1529, 2918, 2926, 2979, 2980, 3012, 3016, 3018, 3019, 3021, 3025, 3042, 3052, 3052, 3053, 3062, 3065, 3070, 3076, 3078, 3079, 3089, 3096, 3108, 3120, 3144, 3523
Zero-point energy: 1021 kJ/mol
Entropy at 298.15 K (vibrations below 60 cm^-1 counted as 60): 522.7 J/(mol K)
Rotational constants (GHz): 0.767, 0.305, 0.253